# Bond dissociation enthalpy by substituent (computed, isolated molecules, 298.15 K, from a machine-learned potential, ±0.6 kcal/mol)

substituent	molecule	product	bond dissociation enthalpy (kcal/mol)
amino	NCC(=O)CBr	N[CH]C(=O)CBr + [H]	75.2
dimethylamino	CN(C)CC(=O)CBr	CN(C)[CH]C(=O)CBr + [H]	77.0
hydroxy	O=C(CO)CBr	O=C([CH]O)CBr + [H]	79.6
2-thienyl	O=C(CBr)Cc1cccs1	O=C([CH]c1cccs1)CBr + [H]	79.8
acetamido	CC(=O)NCC(=O)CBr	CC(=O)N[CH]C(=O)CBr + [H]	79.9
vinyl	C=CCC(=O)CBr	C=C[CH]C(=O)CBr + [H]	80.1
mercapto	O=C(CS)CBr	O=C([CH]S)CBr + [H]	81.5
methoxy	COCC(=O)CBr	CO[CH]C(=O)CBr + [H]	83.8
4-cyanophenyl	N#Cc1ccc(CC(=O)CBr)cc1	N#Cc1ccc([CH]C(=O)CBr)cc1 + [H]	83.8
phenyl	O=C(CBr)Cc1ccccc1	O=C([CH]c1ccccc1)CBr + [H]	83.9
methylthio	CSCC(=O)CBr	CS[CH]C(=O)CBr + [H]	84.2
ethynyl	C#CCC(=O)CBr	C#C[CH]C(=O)CBr + [H]	84.3
cyclopropyl	O=C(CBr)CC1CC1	O=C([CH]C1CC1)CBr + [H]	87.3
acetoxy	CC(=O)OCC(=O)CBr	CC(=O)O[CH]C(=O)CBr + [H]	89.6
chloro	O=C(CCl)CBr	O=C([CH]Cl)CBr + [H]	89.7
cyano	N#CCC(=O)CBr	N#C[CH]C(=O)CBr + [H]	89.9
formyl	O=CCC(=O)CBr	O=C[CH]C(=O)CBr + [H]	90.6
methyl	CCC(=O)CBr	C[CH]C(=O)CBr + [H]	90.6
fluoro	O=C(CF)CBr	O=C([CH]F)CBr + [H]	90.8
carbamoyl	NC(=O)CC(=O)CBr	NC(=O)[CH]C(=O)CBr + [H]	91.0
dimethoxyphosphoryloxy	COP(=O)(OC)OCC(=O)CBr	COP(=O)(OC)O[CH]C(=O)CBr + [H]	91.4
ethyl	CCCC(=O)CBr	CC[CH]C(=O)CBr + [H]	91.4
bromo	O=C(CBr)CBr	O=C([CH]Br)CBr + [H]	91.4
tert-butyl	CC(C)(C)CC(=O)CBr	CC(C)(C)[CH]C(=O)CBr + [H]	91.6
isopropyl	CC(C)CC(=O)CBr	CC(C)[CH]C(=O)CBr + [H]	91.7
benzyl	O=C(CBr)CCc1ccccc1	O=C([CH]Cc1ccccc1)CBr + [H]	91.7
acetyl	CC(=O)CC(=O)CBr	CC(=O)[CH]C(=O)CBr + [H]	92.1
carboxy	O=C(O)CC(=O)CBr	O=C(O)[CH]C(=O)CBr + [H]	92.8
aminomethyl	NCCC(=O)CBr	NC[CH]C(=O)CBr + [H]	93.1
methoxycarbonyl	COC(=O)CC(=O)CBr	COC(=O)[CH]C(=O)CBr + [H]	93.3
hydroxymethyl	O=C(CBr)CCO	O=C([CH]CO)CBr + [H]	93.5
2-oxopropyl	CC(=O)CCC(=O)CBr	CC(=O)C[CH]C(=O)CBr + [H]	94.0
nitro	O=C(CBr)C[N+](=O)[O-]	O=C([CH][N+](=O)[O-])CBr + [H]	95.5
H	CC(=O)CBr	[CH2]C(=O)CBr + [H]	95.9
trifluoromethyl	O=C(CBr)CC(F)(F)F	O=C([CH]C(F)(F)F)CBr + [H]	99.1
methylsulfonyl	CS(=O)(=O)CC(=O)CBr	CS(=O)(=O)[CH]C(=O)CBr + [H]	99.5

substituent	molecule	product	bond dissociation enthalpy (kcal/mol)
hydroxymethyl	N#CC(CO)NC(=O)c1ccccc1	N#CC(CO)NC(=O)c1c[c]ccc1 + [H]	112.9
aminomethyl	N#CC(CN)NC(=O)c1ccccc1	N#CC(CN)NC(=O)c1c[c]ccc1 + [H]	112.9
tert-butyl	CC(C)(C)C(C#N)NC(=O)c1ccccc1	CC(C)(C)C(C#N)NC(=O)c1c[c]ccc1 + [H]	113.0
cyclopropyl	N#CC(NC(=O)c1ccccc1)C1CC1	N#CC(NC(=O)c1c[c]ccc1)C1CC1 + [H]	113.0
phenyl	N#CC(NC(=O)c1ccccc1)c1ccccc1	N#CC(NC(=O)c1c[c]ccc1)c1ccccc1 + [H]	113.0
ethyl	CCC(C#N)NC(=O)c1ccccc1	CCC(C#N)NC(=O)c1c[c]ccc1 + [H]	113.0
acetamido	CC(=O)NC(C#N)NC(=O)c1ccccc1	CC(=O)NC(C#N)NC(=O)c1c[c]ccc1 + [H]	113.0
methyl	CC(C#N)NC(=O)c1ccccc1	CC(C#N)NC(=O)c1c[c]ccc1 + [H]	113.0
acetyl	CC(=O)C(C#N)NC(=O)c1ccccc1	CC(=O)C(C#N)NC(=O)c1c[c]ccc1 + [H]	113.0
dimethylamino	CN(C)C(C#N)NC(=O)c1ccccc1	CN(C)C(C#N)NC(=O)c1c[c]ccc1 + [H]	113.0
methylthio	CSC(C#N)NC(=O)c1ccccc1	CSC(C#N)NC(=O)c1c[c]ccc1 + [H]	113.0
isopropyl	CC(C)C(C#N)NC(=O)c1ccccc1	CC(C)C(C#N)NC(=O)c1c[c]ccc1 + [H]	113.1
carbamoyl	N#CC(NC(=O)c1ccccc1)C(N)=O	N#CC(NC(=O)c1c[c]ccc1)C(N)=O + [H]	113.1
acetoxy	CC(=O)OC(C#N)NC(=O)c1ccccc1	CC(=O)OC(C#N)NC(=O)c1c[c]ccc1 + [H]	113.1
formyl	N#CC(C=O)NC(=O)c1ccccc1	N#CC(C=O)NC(=O)c1c[c]ccc1 + [H]	113.1
H	N#CCNC(=O)c1ccccc1	N#CCNC(=O)c1c[c]ccc1 + [H]	113.1
ethynyl	C#CC(C#N)NC(=O)c1ccccc1	C#CC(C#N)NC(=O)c1c[c]ccc1 + [H]	113.1
methoxy	COC(C#N)NC(=O)c1ccccc1	COC(C#N)NC(=O)c1c[c]ccc1 + [H]	113.1
vinyl	C=CC(C#N)NC(=O)c1ccccc1	C=CC(C#N)NC(=O)c1c[c]ccc1 + [H]	113.1
methoxycarbonyl	COC(=O)C(C#N)NC(=O)c1ccccc1	COC(=O)C(C#N)NC(=O)c1c[c]ccc1 + [H]	113.1
mercapto	N#CC(S)NC(=O)c1ccccc1	N#CC(S)NC(=O)c1c[c]ccc1 + [H]	113.1
carboxy	N#CC(NC(=O)c1ccccc1)C(=O)O	N#CC(NC(=O)c1c[c]ccc1)C(=O)O + [H]	113.2
hydroxy	N#CC(O)NC(=O)c1ccccc1	N#CC(O)NC(=O)c1c[c]ccc1 + [H]	113.2
chloro	N#CC(Cl)NC(=O)c1ccccc1	N#CC(Cl)NC(=O)c1c[c]ccc1 + [H]	113.2
fluoro	N#CC(F)NC(=O)c1ccccc1	N#CC(F)NC(=O)c1c[c]ccc1 + [H]	113.2
methylsulfonyl	CS(=O)(=O)C(C#N)NC(=O)c1ccccc1	CS(=O)(=O)C(C#N)NC(=O)c1c[c]ccc1 + [H]	113.2
cyano	N#CC(C#N)NC(=O)c1ccccc1	N#CC(C#N)NC(=O)c1c[c]ccc1 + [H]	113.3
trifluoromethyl	N#CC(NC(=O)c1ccccc1)C(F)(F)F	N#CC(NC(=O)c1c[c]ccc1)C(F)(F)F + [H]	113.3
bromo	N#CC(Br)NC(=O)c1ccccc1	N#CC(Br)NC(=O)c1c[c]ccc1 + [H]	113.3
amino	N#CC(N)NC(=O)c1ccccc1	N#CC(N)NC(=O)c1c[c]ccc1 + [H]	113.3
nitro	N#CC(NC(=O)c1ccccc1)[N+](=O)[O-]	N#CC(NC(=O)c1c[c]ccc1)[N+](=O)[O-] + [H]	113.4

substituent	molecule	product	bond dissociation enthalpy (kcal/mol)
dimethylamino	CN(C)c1cccc(C(=O)OCC(=O)O)c1	CN(C)c1c[c]cc(C(=O)OCC(=O)O)c1 + [H]	112.5
tert-butyl	CC(C)(C)c1cccc(C(=O)OCC(=O)O)c1	CC(C)(C)c1c[c]cc(C(=O)OCC(=O)O)c1 + [H]	112.7
aminomethyl	NCc1cccc(C(=O)OCC(=O)O)c1	NCc1c[c]cc(C(=O)OCC(=O)O)c1 + [H]	112.7
amino	Nc1cccc(C(=O)OCC(=O)O)c1	Nc1c[c]cc(C(=O)OCC(=O)O)c1 + [H]	112.8
isopropyl	CC(C)c1cccc(C(=O)OCC(=O)O)c1	CC(C)c1c[c]cc(C(=O)OCC(=O)O)c1 + [H]	112.8
methyl	Cc1cccc(C(=O)OCC(=O)O)c1	Cc1c[c]cc(C(=O)OCC(=O)O)c1 + [H]	112.8
ethyl	CCc1cccc(C(=O)OCC(=O)O)c1	CCc1c[c]cc(C(=O)OCC(=O)O)c1 + [H]	112.9
cyclopropyl	O=C(O)COC(=O)c1cccc(C2CC2)c1	O=C(O)COC(=O)c1c[c]cc(C2CC2)c1 + [H]	112.9
hydroxymethyl	O=C(O)COC(=O)c1cccc(CO)c1	O=C(O)COC(=O)c1c[c]cc(CO)c1 + [H]	112.9
vinyl	C=Cc1cccc(C(=O)OCC(=O)O)c1	C=Cc1c[c]cc(C(=O)OCC(=O)O)c1 + [H]	112.9
methylthio	CSc1cccc(C(=O)OCC(=O)O)c1	CSc1c[c]cc(C(=O)OCC(=O)O)c1 + [H]	112.9
acetamido	CC(=O)Nc1cccc(C(=O)OCC(=O)O)c1	CC(=O)Nc1c[c]cc(C(=O)OCC(=O)O)c1 + [H]	113.0
methoxy	COc1cccc(C(=O)OCC(=O)O)c1	COc1c[c]cc(C(=O)OCC(=O)O)c1 + [H]	113.0
H	O=C(O)COC(=O)c1ccccc1	O=C(O)COC(=O)c1c[c]ccc1 + [H]	113.0
mercapto	O=C(O)COC(=O)c1cccc(S)c1	O=C(O)COC(=O)c1c[c]cc(S)c1 + [H]	113.1
hydroxy	O=C(O)COC(=O)c1cccc(O)c1	O=C(O)COC(=O)c1c[c]cc(O)c1 + [H]	113.1
acetyl	CC(=O)c1cccc(C(=O)OCC(=O)O)c1	CC(=O)c1c[c]cc(C(=O)OCC(=O)O)c1 + [H]	113.1
bromo	O=C(O)COC(=O)c1cccc(Br)c1	O=C(O)COC(=O)c1c[c]cc(Br)c1 + [H]	113.2
carbamoyl	NC(=O)c1cccc(C(=O)OCC(=O)O)c1	NC(=O)c1c[c]cc(C(=O)OCC(=O)O)c1 + [H]	113.2
formyl	O=Cc1cccc(C(=O)OCC(=O)O)c1	O=Cc1c[c]cc(C(=O)OCC(=O)O)c1 + [H]	113.2
ethynyl	C#Cc1cccc(C(=O)OCC(=O)O)c1	C#Cc1c[c]cc(C(=O)OCC(=O)O)c1 + [H]	113.3
chloro	O=C(O)COC(=O)c1cccc(Cl)c1	O=C(O)COC(=O)c1c[c]cc(Cl)c1 + [H]	113.3
acetoxy	CC(=O)Oc1cccc(C(=O)OCC(=O)O)c1	CC(=O)Oc1c[c]cc(C(=O)OCC(=O)O)c1 + [H]	113.3
methoxycarbonyl	COC(=O)c1cccc(C(=O)OCC(=O)O)c1	COC(=O)c1c[c]cc(C(=O)OCC(=O)O)c1 + [H]	113.4
fluoro	O=C(O)COC(=O)c1cccc(F)c1	O=C(O)COC(=O)c1c[c]cc(F)c1 + [H]	113.4
carboxy	O=C(O)COC(=O)c1cccc(C(=O)O)c1	O=C(O)COC(=O)c1c[c]cc(C(=O)O)c1 + [H]	113.5
trifluoromethyl	O=C(O)COC(=O)c1cccc(C(F)(F)F)c1	O=C(O)COC(=O)c1c[c]cc(C(F)(F)F)c1 + [H]	113.6
methylsulfonyl	CS(=O)(=O)c1cccc(C(=O)OCC(=O)O)c1	CS(=O)(=O)c1c[c]cc(C(=O)OCC(=O)O)c1 + [H]	113.6
cyano	N#Cc1cccc(C(=O)OCC(=O)O)c1	N#Cc1c[c]cc(C(=O)OCC(=O)O)c1 + [H]	113.8
nitro	O=C(O)COC(=O)c1cccc([N+](=O)[O-])c1	O=C(O)COC(=O)c1c[c]cc([N+](=O)[O-])c1 + [H]	113.9